Calculated conformers (gas phase, atoms numbered as in the SMILES, hydrogens last, machine-learned potential, ±0.4 kJ/mol)

**CC(=O)/C=C\c1cccc(CO)c1**

conformer,shape,relative energy (kJ/mol)
1,C1-C2-C4-C5 35°; C4-C5-C6-C7 -141°; C9-C10-C11-O12 139°; C10-C11-O12-H24 171°,0.00
2,C1-C2-C4-C5 55°; C4-C5-C6-C7 -145°; C9-C10-C11-O12 2°; C10-C11-O12-H24 -179°,0.90
3,C1-C2-C4-C5 47°; C4-C5-C6-C7 38°; C9-C10-C11-O12 -178°; C10-C11-O12-H24 -179°,1.97
4,C1-C2-C4-C5 -55°; C4-C5-C6-C7 -35°; C9-C10-C11-O12 2°; C10-C11-O12-H24 -179°,2.41

**CC(=O)/C=C/c1cccc(Cc2ccccc2)c1**

conformer,shape,relative energy (kJ/mol)
1,C1-C2-C4-C5 1°; C4-C5-C6-C7 179°; C9-C10-C11-C12 58°; C10-C11-C12-C13 56°,0.00
2,C1-C2-C4-C5 0°; C4-C5-C6-C7 177°; C9-C10-C11-C12 120°; C10-C11-C12-C13 -64°,0.40
3,C1-C2-C4-C5 0°; C4-C5-C6-C7 2°; C9-C10-C11-C12 55°; C10-C11-C12-C13 -114°,0.72
4,C1-C2-C4-C5 -180°; C4-C5-C6-C7 176°; C9-C10-C11-C12 124°; C10-C11-C12-C13 125°,1.59
5,C1-C2-C4-C5 -178°; C4-C5-C6-C7 4°; C9-C10-C11-C12 -121°; C10-C11-C12-C13 68°,2.13